# Reaction enthalpies from bond strengths (computed, gas phase, 298.15 K, bond dissociation enthalpies in kJ/mol, ±2 kJ/mol)

NNC1CC1C(F)(F)F + chlorine, ClCl -> NNC1C(Cl)C1C(F)(F)F + hydrogen chloride, Cl
Broken: C-H in NNC1CC1C(F)(F)F 463.8, Cl-Cl in chlorine, ClCl 242.0
Formed: C-Cl in NNC1C(Cl)C1C(F)(F)F 378.5, H-Cl in hydrogen chloride, Cl 431.1
ΔH = 705.8 - 809.6 = -103.8 kJ/mol